Conformers, computed (gas phase, atoms numbered as in the SMILES, hydrogens last, from a machine-learned potential, ±0.4 kJ/mol)

S[C@H]1CCNC1:

| conformer | shape | energy above the lowest (kJ/mol) |
| --- | --- | --- |
| 1 | H7-S1-C2-C3 -63° | 0.0 |
| 2 | H7-S1-C2-C3 179° | 0.0 |
| 3 | H7-S1-C2-C3 -58° | 0.9 |
| 4 | H7-S1-C2-C3 -59° | 1.1 |
| 5 | H7-S1-C2-C3 66° | 2.5 |

SN1CC[C@H](c2ccccc2)C1:

| conformer | shape | energy above the lowest (kJ/mol) |
| --- | --- | --- |
| 1 | H13-S1-N2-C3 63°; C4-C5-C6-C7 129° | 0.0 |
| 2 | H13-S1-N2-C3 61°; C4-C5-C6-C7 -139° | 4.3 |
| 3 | H13-S1-N2-C3 -67°; C4-C5-C6-C7 -165° | 7.6 |
| 4 | H13-S1-N2-C3 -67°; C4-C5-C6-C7 -169° | 7.9 |
| 5 | H13-S1-N2-C3 -59°; C4-C5-C6-C7 -53° | 8.2 |

SN1CCCC1:

| conformer | shape | energy above the lowest (kJ/mol) |
| --- | --- | --- |
| 1 | H7-S1-N2-C3 -62° | 0.0 |
| 2 | H7-S1-N2-C3 -59° | 8.6 |
| 3 | H7-S1-N2-C3 121° | 9.7 |
| 4 | H7-S1-N2-C3 122° | 15.2 |